# Calculated conformers (gas phase, atoms numbered as in the SMILES, hydrogens last, machine-learned potential, ±0.1 kcal/mol)

## O=C[C@H]1CC[C@@H](C(F)(F)F)N1

conformer: shape | relative energy (kcal/mol)
1: O1-C2-C3-C4 -124°; C5-C6-C7-F8 53° | 0.00
2: O1-C2-C3-C4 -116°; C5-C6-C7-F8 -179°; hydrogen bond N11-H···O1 2.18 Å | 0.99
3: O1-C2-C3-C4 113°; C5-C6-C7-F8 -67° | 1.36
4: O1-C2-C3-C4 -131°; C5-C6-C7-F8 53° | 2.15

## C=C[C@H](O/C=C/c1ccccc1)c1cccs1

1: C1-C2-C3-O4 132°; C2-C3-O4-C5 163°; C3-O4-C5-C6 1°; C5-C6-C7-C8 158°; C2-C3-C13-C14 -95° | 0.00
2: C1-C2-C3-O4 -2°; C2-C3-O4-C5 164°; C3-O4-C5-C6 4°; C5-C6-C7-C8 -154°; C2-C3-C13-C14 -100° | 0.04
3: C1-C2-C3-O4 1°; C2-C3-O4-C5 173°; C3-O4-C5-C6 -164°; C5-C6-C7-C8 -162°; C2-C3-C13-C14 -121° | 0.57
4: C1-C2-C3-O4 0°; C2-C3-O4-C5 171°; C3-O4-C5-C6 168°; C5-C6-C7-C8 -168°; C2-C3-C13-C14 -124° | 0.70
5: C1-C2-C3-O4 -1°; C2-C3-O4-C5 166°; C3-O4-C5-C6 1°; C5-C6-C7-C8 162°; C2-C3-C13-C14 83° | 0.78

## C=C[C@H](O/C=C\c1ccccc1)c1cccs1

1: C1-C2-C3-O4 -2°; C2-C3-O4-C5 170°; C3-O4-C5-C6 170°; C5-C6-C7-C8 -2°; C2-C3-C13-C14 -120° | 0.00
2: C1-C2-C3-O4 -3°; C2-C3-O4-C5 168°; C3-O4-C5-C6 161°; C5-C6-C7-C8 180°; C2-C3-C13-C14 -113° | 0.00
3: C1-C2-C3-O4 8°; C2-C3-O4-C5 177°; C3-O4-C5-C6 -174°; C5-C6-C7-C8 -171°; C2-C3-C13-C14 -121° | 0.25
4: C1-C2-C3-O4 -124°; C2-C3-O4-C5 65°; C3-O4-C5-C6 -172°; C5-C6-C7-C8 176°; C2-C3-C13-C14 -101° | 0.38
5: C1-C2-C3-O4 -123°; C2-C3-O4-C5 168°; C3-O4-C5-C6 172°; C5-C6-C7-C8 2°; C2-C3-C13-C14 95° | 0.55

## CSc1ccc(C(N)=O)s1

1: C1-S2-C3-C4 -98°; C5-C6-C7-N8 -170°; C6-C7-N8-H16 18° | 0.00
2: C1-S2-C3-C4 108°; C5-C6-C7-N8 11°; C6-C7-N8-H16 172° | 0.06

## C#CN1CC[C@H]2C[C@H](CCOCN)[C@@H](N)[C@]21CCO

1: C7-C8-C9-C10 149°; C8-C9-C10-O11 -66°; C9-C10-O11-C12 167°; C10-O11-C12-N13 70°; O11-C12-N13-H35 54°; hydrogen bond O19-H···N15 1.86 Å | 0.00
2: C7-C8-C9-C10 170°; C8-C9-C10-O11 -64°; C9-C10-O11-C12 164°; C10-O11-C12-N13 -80°; O11-C12-N13-H35 -60° | 0.27
3: C7-C8-C9-C10 60°; C8-C9-C10-O11 57°; C9-C10-O11-C12 179°; C10-O11-C12-N13 179°; O11-C12-N13-H35 60° | 2.37
4: C7-C8-C9-C10 -62°; C8-C9-C10-O11 -163°; C9-C10-O11-C12 100°; C10-O11-C12-N13 -67°; O11-C12-N13-H35 64° | 3.01
5: C7-C8-C9-C10 67°; C8-C9-C10-O11 180°; C9-C10-O11-C12 -179°; C10-O11-C12-N13 -180°; O11-C12-N13-H35 59° | 3.14

## C#CN1CC[C@H]2C[C@H](CCOCN)[C@@H](N)[C@@]21CCO

1: C7-C8-C9-C10 172°; C8-C9-C10-O11 72°; C9-C10-O11-C12 82°; C10-O11-C12-N13 78°; O11-C12-N13-H35 -68°; hydrogen bond N15-H···O11 2.01 Å; hydrogen bond O19-H···N15 1.85 Å | 0.00
2: C7-C8-C9-C10 72°; C8-C9-C10-O11 -177°; C9-C10-O11-C12 -180°; C10-O11-C12-N13 -179°; O11-C12-N13-H35 -60°; hydrogen bond O19-H···N15 1.87 Å | 0.06
3: C7-C8-C9-C10 177°; C8-C9-C10-O11 60°; C9-C10-O11-C12 75°; C10-O11-C12-N13 -171°; O11-C12-N13-H35 -58°; hydrogen bond N15-H···O11 2.14 Å; hydrogen bond O19-H···N3 2.10 Å | 1.06
4: C7-C8-C9-C10 79°; C8-C9-C10-O11 -63°; C9-C10-O11-C12 -179°; C10-O11-C12-N13 -179°; O11-C12-N13-H35 60° | 2.95